Computed reaction thermochemistry (isolated molecules, 298.15 K, machine-learned potential, ±0.9 kcal/mol)

reaction,type,heat of reaction (kcal/mol),Gibbs energy of reaction (kcal/mol)
N#CCC(=O)Nc1cccc([N+](=O)[O-])c1 + chlorine (ClCl) = N#CCC(=O)Nc1cc([N+](=O)[O-])ccc1Cl + hydrogen chloride (Cl),chlorination of the aromatic ring,-28.5,-27.8
N#CCC(=O)Nc1cccc([N+](=O)[O-])c1 + nitric acid (O[N+](=O)[O-]) = N#CCC(=O)Nc1cc([N+](=O)[O-])ccc1[N+](=O)[O-] + water (O),nitration of the aromatic ring with nitric acid,-25.1,-23.3